## Calculated geometry and vibrations (isolated molecules, Å, at the energy minimum)

### O=Cc1ccc2nc(C=O)[nH]c2c1, C9H6N2O2

Harmonic vibrations (cm^-1): 78, 99, 126, 168, 206, 250, 271, 342, 377, 439, 460, 494, 550, 612, 632, 639, 682, 756, 777, 821, 836, 859, 900, 974, 977, 1010, 1019, 1022, 1141, 1146, 1224, 1247, 1304, 1322, 1370, 1379, 1428, 1466, 1476, 1532, 1561, 1621, 1668, 1744, 1754, 2937, 3024, 3180, 3205, 3217, 3652
Zero-point energy: 85.7 kcal/mol
Entropy at 298.15 K (vibrations below 60 cm^-1 counted as 60): 415.9 J/(mol K)
Rotational constants (GHz): 2.273, 0.439, 0.368

19
C9H6N2O2
H 3.3548 1.6533 2.5809
C -2.4949 -1.3457 -2.0410
C -1.4487 0.9895 0.7254
N 0.8975 1.2638 1.5725
C 3.3292 0.9087 1.7751
C -0.0760 0.7251 0.7585
C -1.6240 -0.6392 -1.0777
C -0.2633 -0.9155 -1.0608
H -3.5643 -1.0757 -1.9877
C 0.4920 -0.2181 -0.1281
C 2.0035 0.6678 1.1913
H 2.5683 -0.7740 -0.2298
O -2.1024 -2.1640 -2.8411
H -1.8854 1.7076 1.4031
H -3.2732 0.4674 -0.2592
N 1.8296 -0.2282 0.1789
C -2.2060 0.2972 -0.1984
O 4.3136 0.3201 1.3864
H 0.1496 -1.6402 -1.7483

### Cc1ccc(C=C=CCC2CCC2)cc1, C15H18

Harmonic vibrations (cm^-1): 13, 23, 39, 43, 70, 97, 134, 172, 181, 255, 275, 343, 346, 374, 407, 413, 429, 509, 558, 596, 625, 650, 714, 751, 766, 778, 797, 839, 847, 850, 880, 902, 909, 940, 962, 965, 983, 986, 988, 1008, 1039, 1062, 1064, 1113, 1128, 1132, 1151, 1199, 1201, 1218, 1224, 1243, 1257, 1260, 1265, 1275, 1284, 1301, 1320, 1334, 1348, 1389, 1417, 1429, 1468, 1481, 1486, 1491, 1495, 1504, 1517, 1555, 1620, 1662, 2009, 3025, 3037, 3040, 3050, 3055, 3068, 3081, 3103, 3110, 3115, 3126, 3127, 3131, 3142, 3167, 3168, 3184, 3187
Zero-point energy: 179.1 kcal/mol
Entropy at 298.15 K (vibrations below 60 cm^-1 counted as 60): 516.8 J/(mol K)
Rotational constants (GHz): 1.076, 0.272, 0.226

33
C15H18
H 4.2925 -2.7945 -1.5086
H 3.6382 1.1374 1.8129
H -1.7580 2.9939 0.2047
H -2.1237 0.5793 2.1007
C 1.4794 0.2331 -0.6262
H 4.3809 -1.6202 -2.8139
H 1.9386 -1.0777 -2.2500
C -4.2347 -0.6046 0.6498
H -3.2927 1.8846 1.9152
C 4.5207 -1.7537 -1.7421
H -4.2441 -1.2995 -1.4255
H -3.6905 1.1976 -0.4434
C 1.0799 1.7488 1.3350
H -5.2951 -0.3622 0.6412
C -2.4086 -0.5586 -0.4887
H -3.9753 -1.0384 1.6163
H 5.1155 -0.3399 0.5114
C 3.6360 -0.8254 -0.9603
H 0.4599 0.3982 -0.9493
H 5.5703 -1.5835 -1.5109
C -3.6700 -1.4502 -0.5127
C 2.3143 -0.5974 -1.3552
H 1.5397 2.2256 2.1942
C 1.9412 0.8695 0.5307
H -1.9607 -0.2797 -1.4404
H -1.6348 -0.9756 0.1581
C -0.1897 1.9836 1.0892
C 3.2605 0.6499 0.9233
C -3.2313 0.5079 0.2691
H -3.5397 -2.5168 -0.3471
C 4.0942 -0.1860 0.1875
C -1.4613 2.1731 0.8516
C -2.5518 1.2814 1.3833

### C#Cc1ccc(C(C)(C)C)nn1, C10H12N2

Harmonic vibrations (cm^-1): 48, 63, 123, 172, 226, 236, 277, 297, 303, 327, 330, 364, 376, 457, 488, 500, 536, 590, 632, 648, 666, 671, 804, 810, 864, 865, 951, 958, 967, 1000, 1049, 1055, 1059, 1114, 1149, 1171, 1242, 1248, 1263, 1316, 1357, 1396, 1399, 1427, 1442, 1484, 1498, 1498, 1507, 1514, 1531, 1585, 1621, 2176, 3028, 3031, 3034, 3102, 3105, 3105, 3113, 3134, 3136, 3206, 3224, 3462
Zero-point energy: 123.4 kcal/mol
Entropy at 298.15 K (vibrations below 60 cm^-1 counted as 60): 440.6 J/(mol K)
Rotational constants (GHz): 2.614, 0.511, 0.472

24
C10H12N2
H -0.5562 0.6536 2.5980
H 2.9665 -1.1708 -1.0744
H -1.9920 -0.0649 1.8585
C 0.0265 2.4181 0.5785
H -0.5865 3.2416 0.9438
H -2.6243 0.5117 -0.5239
H 0.8642 2.2985 1.2668
C -1.3707 0.8272 1.8936
N -0.1574 -2.2945 -0.5158
H -1.9690 1.6614 2.2616
H 0.4167 2.7043 -0.3992
C -0.8272 1.1564 0.5001
N -0.7244 -1.1757 -0.0937
C -1.9973 1.3980 -0.4581
H -2.6005 2.2327 -0.0992
C 1.3236 0.0210 -0.3474
C 1.6934 -3.5276 -1.3064
C 1.1381 -2.2856 -0.8589
C 2.2013 -4.5532 -1.6858
C 1.9256 -1.1348 -0.7890
H 2.6331 -5.4645 -2.0176
C -0.0287 -0.0353 -0.0019
H -1.6373 1.6417 -1.4584
H 1.8824 0.9407 -0.2711

### CC(C)([C@H](c1nc(OC(F)(F)F)n[nH]1)[Si](C)(C)C)[Si](C)(C)C, C13H26F3N3OSi2

Harmonic vibrations (cm^-1): 6, 18, 42, 47, 52, 67, 77, 86, 103, 131, 138, 146, 154, 160, 166, 176, 180, 186, 190, 199, 203, 218, 223, 235, 238, 242, 246, 256, 281, 299, 301, 324, 338, 342, 385, 390, 406, 454, 472, 535, 552, 593, 624, 630, 668, 674, 678, 686, 693, 697, 700, 706, 717, 723, 743, 760, 770, 779, 783, 796, 845, 855, 858, 861, 864, 869, 873, 899, 945, 964, 978, 1026, 1046, 1082, 1109, 1156, 1190, 1200, 1213, 1242, 1256, 1259, 1285, 1289, 1290, 1290, 1294, 1298, 1299, 1347, 1401, 1410, 1422, 1456, 1457, 1458, 1459, 1461, 1461, 1468, 1471, 1472, 1473, 1477, 1477, 1480, 1493, 1503, 1514, 1518, 1564, 1585, 2981, 3022, 3023, 3027, 3027, 3027, 3028, 3028, 3030, 3089, 3095, 3101, 3103, 3104, 3105, 3107, 3108, 3109, 3110, 3111, 3119, 3120, 3124, 3127, 3133, 3673
Zero-point energy: 241.3 kcal/mol
Entropy at 298.15 K (vibrations below 60 cm^-1 counted as 60): 755.6 J/(mol K)
Rotational constants (GHz): 0.302, 0.189, 0.148

48
C13H26F3N3OSi2
H 1.7052 -1.9647 -1.7244
C -1.5568 -0.4313 -3.4813
H 1.6938 1.1352 2.4557
Si -0.6250 -1.2221 -2.0634
H -1.6549 -3.4290 -2.4505
F 3.3348 -1.8143 2.2285
H 1.3818 3.9472 0.9147
C 1.5571 1.1189 -0.6282
H 1.6089 -0.8762 -3.1149
H 0.2013 4.3553 2.1526
N -1.2007 -1.4712 1.5737
N 0.8535 -1.5906 0.8783
H -1.0300 -3.3391 -0.8055
H -2.4899 0.0267 -3.1495
C 0.6375 1.2809 2.6853
C 0.6150 -2.3314 1.9758
H 2.0426 2.0883 -0.4981
H -1.6053 2.2627 -1.4407
H -0.2907 1.7498 -2.4979
F 2.9614 -3.4837 0.9272
C -0.3340 -1.0361 0.6451
H -0.0784 3.1491 -1.4622
C -1.5509 -2.7766 -1.5818
Si -0.2663 2.1079 1.2713
C -0.5207 2.1541 -1.5111
C 0.3249 3.8822 1.1765
C 2.8293 -3.0392 2.1695
H 0.5759 1.9205 3.5686
H 0.2186 0.3115 2.9559
H -1.8097 -1.2036 -4.2107
N -0.6055 -2.3163 2.4578
H 2.0133 0.4089 0.0583
H -0.9744 0.3301 -3.9980
H -1.7624 0.0772 -0.3768
F 3.5315 -3.8212 2.9694
H 1.0543 -2.5415 -3.2640
O 1.5455 -3.0939 2.6089
C 1.1025 -1.6847 -2.5886
H -2.5563 -2.5529 -1.2191
H -2.2979 2.7204 2.5353
H -0.2394 4.4700 0.4524
H -2.6714 2.5924 0.8205
C -0.6869 -0.1282 -0.4786
C 0.0448 1.2492 -0.4092
H -2.5172 1.1387 1.8086
C -2.1071 2.1344 1.6345
H 1.7730 0.7865 -1.6452
H -2.1746 -1.2508 1.6751

### CN(C[SiH3])C(=O)CCO, C5H13NO2Si

Harmonic vibrations (cm^-1): 37, 69, 87, 105, 114, 144, 190, 231, 267, 302, 384, 422, 490, 498, 579, 598, 611, 640, 757, 771, 854, 904, 935, 956, 959, 970, 1006, 1074, 1108, 1130, 1155, 1192, 1226, 1260, 1289, 1319, 1373, 1403, 1438, 1442, 1459, 1463, 1497, 1504, 1511, 1547, 1688, 2240, 2254, 2283, 3028, 3031, 3038, 3050, 3087, 3089, 3104, 3118, 3177, 3760
Zero-point energy: 113.2 kcal/mol
Entropy at 298.15 K (vibrations below 60 cm^-1 counted as 60): 446.1 J/(mol K)
Rotational constants (GHz): 2.303, 0.751, 0.635

22
C5H13NO2Si
H 1.6227 2.4964 1.5887
H -0.1767 -2.8429 0.3458
H 0.1818 -1.7371 -1.9918
H 1.6889 -1.9741 -1.0946
H -3.2024 -2.8061 0.6553
H -0.6016 2.6414 1.2234
C 1.1939 2.7045 0.6051
H -2.4316 -2.0334 -1.4869
Si -2.3993 -1.7752 -0.0313
H 0.7550 1.6428 -1.2050
H 1.3212 -0.4050 -1.8266
H -0.5650 -1.6969 1.6309
C 1.1611 1.4246 -0.2152
C -0.6080 -1.8627 0.5557
H -2.9490 -0.4359 0.2311
C 0.2987 0.3743 0.4612
O -0.3174 0.6312 1.4950
N 0.2170 -0.8524 -0.1045
C 0.8934 -1.2600 -1.3171
O -0.0849 3.2869 0.7269
H 2.1755 1.0435 -0.3521
H 1.8267 3.4361 0.1063